Computed bond strengths of COC(=O)C1CCC(C(F)(F)F)C1 (isolated molecules, 298.15 K, ±0.6 kcal/mol)

bond,radicals formed,bond dissociation enthalpy (kcal/mol)
C-O,[CH3] + [O]C(=O)C1CCC(C(F)(F)F)C1,89.2
C-H,COC(=O)[C]1CCC(C(F)(F)F)C1 + [H],90.2
C-C,CO[C]=O + FC(F)(F)C1C[CH]CC1,91.2
C-H,COC(=O)C1[CH]CC(C(F)(F)F)C1 + [H],97.6
C-H,COC(=O)C1[CH]C(C(F)(F)F)CC1 + [H],98.5
C-H,COC(=O)C1CC[C](C(F)(F)F)C1 + [H],98.7
C-H,COC(=O)C1C[CH]C(C(F)(F)F)C1 + [H],98.7
C-C,COC(=O)C1C[CH]CC1 + F[C](F)F,99.3
C-H,[CH2]OC(=O)C1CCC(C(F)(F)F)C1 + [H],100.2
C-O,C[O] + O=[C]C1CCC(C(F)(F)F)C1,101.3
C-F,COC(=O)C1CCC([C](F)F)C1 + [F],128.4